**Geometry (computed, gas phase, Å, at the energy minimum)**

CC(=O)C[N@]1C[C@@H]1[C@H]1CO1, C7H11NO2:

21
C7H11NO2
H -0.1268 2.0092 -0.1484
C -2.4638 1.0902 0.8119
C -1.1709 0.4103 0.8558
N 1.2909 0.4308 0.0877
H 1.2984 -0.3028 -2.5054
C 0.0620 1.1374 0.4665
O -2.0952 0.1678 -0.2149
H -1.0666 -0.4245 1.5381
H 0.8056 -1.4193 1.0750
H -0.4016 -0.2239 -2.0753
C 0.4269 -0.9087 -2.2632
H 2.3386 -1.3416 0.2257
H 1.1841 0.5373 2.2584
O 0.4239 -2.8973 -0.9454
H 1.8671 2.0225 1.4343
C 1.2956 -1.0199 0.1815
H -3.2628 0.7573 1.4606
C 1.2475 1.1411 1.3594
C 0.6767 -1.7158 -1.0234
H -2.5007 2.1268 0.5006
H 0.1711 -1.5768 -3.0792

Rotational constants (GHz): 1.824, 1.076, 0.821

CO[C@H]1CCC[C@H](/C=N/c2cccc(C(N)=O)c2)C1, C15H20N2O2:

39
C15H20N2O2
C 1.5190 -1.7934 2.8774
H 3.3752 0.2777 2.6914
H 1.8729 1.9126 1.6037
C 1.0954 -0.0517 1.1211
H -3.1638 1.3446 -5.7826
H 0.2650 -2.0443 1.1202
H 2.0636 -3.1835 0.5705
H -0.3965 -0.9952 2.3433
H 2.0257 -0.3385 0.6150
C 1.8794 -0.7051 3.8748
C -3.0996 0.8365 -0.9303
N -0.9812 0.0074 -0.1396
C 2.6099 -3.3787 1.4966
H -3.9917 2.1026 -3.9411
C -3.8946 1.3907 -1.9224
H 0.5312 1.3886 2.6136
O 2.7419 -2.2227 2.2909
H -3.5024 0.6100 0.0468
H 2.6411 1.3125 3.9074
O -0.1824 1.7104 -4.8995
C 0.5324 -1.2698 1.8381
C -1.3880 1.6045 -4.7751
H 2.0957 -4.1753 2.0438
H 1.0692 -2.6451 3.4040
H 2.6053 -1.1005 4.5854
N -2.2379 1.7240 -5.8378
C 2.4305 0.5328 3.1744
H -1.8026 1.7565 -6.7423
H -4.9307 1.6182 -1.7156
C -2.0282 1.3634 -3.4443
H -0.1875 0.6137 -2.6659
H 0.5492 1.3458 -0.5015
C 1.4517 1.0512 2.1264
H 0.9776 -0.4413 4.4336
H 3.6140 -3.7101 1.2469
C -1.2212 0.8350 -2.4389
C -1.7501 0.5759 -1.1776
C -3.3658 1.6529 -3.1830
C 0.1784 0.4876 0.0721

Rotational constants (GHz): 0.807, 0.139, 0.133